One bond to hydrogen stretched or pressed: computed positions (Å) and forces (kcal/mol/Å, ±0.2); atoms in the order of the SMILES, hydrogens last

molecule                      bond     relaxed length (Å)  length (Å)  force on H, away from its neighbour (kcal/mol/Å)  energy above the relaxed shape (kcal/mol)
C[S@@](=O)CC(=O)CC(C)(C)C     C10–H22  1.091               0.960       145.6                                             8.3
CC(=O)Nc1ccc(-c2ccncc2)o1     C11–H23  1.082               0.953       152.1                                             8.6
O=C(CB(O)O)C(=O)CC1CCC1       C10–H20  1.091               1.004       84.4                                              3.4
Nc1ccc([C@@H](O)/C=C/C=O)cc1  C9–H21   1.080               1.296       -98.5                                             13.0
N#C[C@@H]1C[C@H]1/C=C\Br      C4–H10   1.079               1.295       -96.2                                             12.7
SCC[C@@H](Cl)C1CCC1           S1–H10   1.338               1.472       -57.0                                             4.3
C=CO[C@@H](Br)/C=C/c1cccs1    C4–H16   1.089               1.198       -60.3                                             3.7

C[S@@](=O)CC(=O)CC(C)(C)C

{"atoms": ["C", "S", "O", "C", "C", "O", "C", "C", "C", "C", "C", "H", "H", "H", "H", "H", "H", "H", "H", "H", "H", "H", "H", "H", "H", "H", "H"],
 "positions": [[-2.973, -1.857, -0.481], [-3.002, -0.237, -1.249], [-2.885, 0.758, -0.156], [-1.379, -0.329, -2.088], [-0.246, -0.538, -1.105], [0.125, -1.664, -0.848], [0.294, 0.722, -0.482], [1.296, 0.593, 0.666], [0.679, -0.186, 1.828], [1.617, 2.012, 1.139], [2.586, -0.08, 0.203], [-3.906, -1.936, 0.07], [-2.924, -2.622, -1.254], [-2.122, -1.936, 0.191], [-1.436, -1.159, -2.79], [-1.299, 0.619, -2.618], [0.728, 1.312, -1.298], [-0.591, 1.281, -0.155], [-0.271, 0.258, 2.129], [1.35, -0.167, 2.688], [0.505, -1.226, 1.556], [0.826, 2.46, 1.447], [2.333, 1.983, 1.961], [2.053, 2.604, 0.333], [3.308, -0.104, 1.021], [2.404, -1.1, -0.125], [3.037, 0.476, -0.622]],
 "forces": [[0.8, -0.3, 0.2], [0.0, 0.3, -0.1], [0.0, -0.1, -0.1], [-0.5, -0.1, -0.3], [0.6, -0.2, 0.3], [-0.3, 0.3, -0.1], [-0.7, 0.3, -0.3], [3.0, -0.4, -0.2], [0.5, -0.8, 0.1], [114.4, -64.2, -44.1], [-0.2, -0.5, 0.3], [-0.2, 0.0, 0.1], [-0.1, 0.1, 0.1], [-0.4, 0.0, -0.2], [0.0, 0.2, 0.2], [0.0, -0.2, 0.1], [0.1, -0.1, -0.1], [0.2, -0.1, 0.0], [-0.4, 0.2, 0.3], [-0.2, 0.0, -0.3], [-0.1, 0.6, 0.2], [-120.5, 67.3, 46.5], [1.9, -1.1, -1.1], [2.1, -1.1, -0.7], [-0.4, 0.0, -0.3], [0.2, -0.5, -0.2], [0.0, 0.2, -0.2]]}

CC(=O)Nc1ccc(-c2ccncc2)o1

{"atoms": ["C", "C", "O", "N", "C", "C", "C", "C", "C", "C", "C", "N", "C", "C", "O", "H", "H", "H", "H", "H", "H", "H", "H", "H", "H"],
 "positions": [[3.815, 2.058, -2.349], [2.925, 2.067, -1.132], [3.042, 2.873, -0.235], [1.951, 1.1, -1.123], [1.022, 0.946, -0.111], [0.769, 1.583, 1.061], [-0.347, 0.886, 1.623], [-0.686, -0.108, 0.76], [-1.705, -1.137, 0.757], [-1.82, -2.054, -0.288], [-2.816, -3.019, -0.233], [-3.691, -3.137, 0.768], [-3.575, -2.252, 1.765], [-2.618, -1.251, 1.809], [0.164, -0.076, -0.324], [3.722, 1.149, -2.94], [4.844, 2.176, -2.023], [3.56, 2.913, -2.971], [1.895, 0.444, -1.882], [1.312, 2.42, 1.453], [-0.833, 1.105, 2.558], [-1.143, -2.018, -1.129], [-2.902, -3.652, -0.94], [-4.287, -2.355, 2.574], [-2.587, -0.574, 2.65]],
 "forces": [[-0.3, -0.2, 0.3], [0.3, -0.3, -1.2], [0.0, 0.5, 0.9], [0.1, -0.3, -0.3], [0.3, 0.3, 0.2], [-0.5, -0.8, 0.0], [0.4, 0.5, -0.2], [-0.2, -0.1, 0.0], [-0.1, 0.0, -0.3], [0.4, 1.6, 2.1], [15.4, 98.2, 107.2], [-1.1, 2.0, 3.9], [-0.6, -0.9, 0.1], [0.0, -0.8, -0.7], [-0.1, -0.3, 0.0], [0.0, 0.0, -0.1], [0.2, 0.1, 0.1], [-0.1, 0.1, 0.0], [0.0, 0.3, 0.1], [0.2, 0.5, 0.2], [0.0, 0.0, -0.1], [-0.4, 0.0, 0.3], [-14.2, -101.1, -112.7], [0.3, 0.3, -0.2], [0.1, 0.5, 0.4]]}

O=C(CB(O)O)C(=O)CC1CCC1

{"atoms": ["O", "C", "C", "B", "O", "O", "C", "O", "C", "C", "C", "C", "C", "H", "H", "H", "H", "H", "H", "H", "H", "H", "H", "H", "H", "H"],
 "positions": [[-0.336, -1.898, -1.245], [0.552, -1.479, -0.535], [1.423, -2.342, 0.319], [2.863, -2.615, -0.34], [3.248, -3.862, -0.719], [3.751, -1.617, -0.532], [0.836, 0.038, -0.529], [1.885, 0.446, -0.071], [-0.235, 0.93, -1.071], [-1.385, 1.022, -0.074], [-1.126, 1.692, 1.296], [-2.534, 2.318, 1.196], [-2.485, 2.076, -0.329], [0.884, -3.271, 0.498], [1.6, -1.835, 1.27], [2.574, -4.526, -0.583], [3.387, -0.768, -0.255], [0.198, 1.915, -1.236], [-0.602, 0.52, -2.013], [-1.803, 0.118, 0.053], [-0.348, 2.45, 1.211], [-0.907, 1.051, 2.146], [-2.66, 3.34, 1.542], [-3.283, 1.687, 1.671], [-3.391, 1.75, -0.833], [-2.074, 2.94, -0.851]],
 "forces": [[0.2, 0.3, 0.4], [-0.2, 0.4, -0.3], [-0.1, -0.7, -0.4], [-0.2, -0.4, 0.0], [0.5, 0.7, 0.0], [-0.1, 0.3, 0.2], [-0.9, -0.6, -0.6], [0.9, 0.3, 0.4], [0.9, 2.0, -0.5], [33.2, 72.1, -9.7], [0.5, 1.4, -1.0], [-0.2, 0.2, 0.2], [0.9, 1.1, -0.6], [0.2, 0.2, 0.0], [0.1, 0.1, 0.3], [-0.5, -0.4, 0.1], [0.1, -0.2, -0.2], [0.2, -0.4, -0.3], [0.0, -0.1, 0.1], [-35.3, -75.9, 10.7], [-0.1, 0.0, 0.3], [0.2, -0.3, 0.4], [0.0, -0.1, 0.1], [-0.1, -0.1, 0.1], [0.0, -0.1, 0.0], [-0.2, 0.2, 0.1]]}

Nc1ccc([C@@H](O)/C=C/C=O)cc1

{"atoms": ["N", "C", "C", "C", "C", "C", "O", "C", "C", "C", "O", "C", "C", "H", "H", "H", "H", "H", "H", "H", "H", "H", "H", "H"],
 "positions": [[-2.747, 1.501, -2.852], [-1.957, 1.104, -1.775], [-1.805, 1.928, -0.661], [-1.07, 1.494, 0.437], [-0.47, 0.24, 0.448], [0.327, -0.236, 1.639], [-0.178, -1.451, 2.172], [1.761, -0.45, 1.273], [2.414, -1.614, 1.352], [3.819, -1.683, 0.941], [4.493, -2.688, 0.976], [-0.62, -0.581, -0.672], [-1.357, -0.16, -1.766], [-2.529, 1.047, -3.722], [-2.832, 2.497, -2.964], [-2.272, 2.903, -0.647], [-0.967, 2.143, 1.297], [0.293, 0.552, 2.403], [-1.133, -1.368, 2.222], [2.278, 0.43, 0.903], [1.844, -2.693, 1.788], [4.248, -0.728, 0.582], [-0.157, -1.559, -0.678], [-1.474, -0.811, -2.623]],
 "forces": [[0.0, 0.3, -0.1], [-0.3, 0.8, 0.2], [0.4, -0.3, 0.8], [-0.4, 0.1, -0.4], [0.1, 0.1, -0.4], [-1.0, -0.8, 1.1], [-1.7, 1.0, 0.1], [-2.4, -4.7, 1.7], [-39.4, -72.8, 29.7], [0.3, -6.0, 1.4], [0.3, 1.4, -0.5], [0.0, -0.1, 0.1], [0.2, -0.9, 0.0], [0.0, 0.0, -0.1], [0.0, -0.2, 0.0], [-0.1, 0.1, -0.2], [0.0, 0.0, -0.1], [0.0, -0.1, -0.1], [0.6, 0.3, -0.1], [0.7, -0.3, -0.1], [43.3, 82.0, -33.1], [-0.7, 0.0, 0.2], [0.0, 0.1, -0.1], [0.1, 0.1, 0.1]]}

N#C[C@@H]1C[C@H]1/C=C\Br

{"atoms": ["N", "C", "C", "C", "C", "C", "C", "Br", "H", "H", "H", "H", "H", "H"],
 "positions": [[2.125, 1.475, -2.228], [1.647, 0.771, -1.444], [1.03, -0.107, -0.488], [0.2, -1.266, -0.993], [-0.483, -0.092, -0.369], [-1.088, -0.212, 0.978], [-1.068, 0.742, 1.905], [-0.234, 2.403, 1.63], [1.585, -0.249, 0.426], [0.27, -2.359, -0.302], [0.128, -1.39, -2.062], [-0.976, 0.594, -1.047], [-1.6, -1.134, 1.231], [-1.525, 0.643, 2.876]],
 "forces": [[0.2, 0.2, -0.3], [0.0, -0.4, -0.1], [0.5, -2.7, 1.3], [5.1, -71.8, 48.7], [-0.3, -2.5, 1.4], [-0.1, 1.0, 0.9], [0.2, -0.2, -0.7], [0.1, 0.2, -0.1], [0.0, 0.4, 0.2], [-5.5, 80.9, -51.8], [0.2, -3.9, 0.9], [-0.3, -0.7, -0.2], [0.2, -0.2, -0.5], [-0.2, -0.1, 0.3]]}

SCC[C@@H](Cl)C1CCC1

{"atoms": ["S", "C", "C", "C", "Cl", "C", "C", "C", "C", "H", "H", "H", "H", "H", "H", "H", "H", "H", "H", "H", "H", "H"],
 "positions": [[0.039, 3.571, -0.242], [1.339, 2.579, 0.546], [0.938, 1.138, 0.825], [0.638, 0.317, -0.413], [2.135, 0.148, -1.407], [0.111, -1.056, -0.091], [-0.37, -1.955, -1.248], [-1.535, -2.414, -0.343], [-1.315, -1.143, 0.507], [-0.894, 3.552, 0.896], [2.175, 2.608, -0.152], [1.653, 3.073, 1.461], [0.042, 1.126, 1.453], [1.736, 0.647, 1.385], [-0.065, 0.846, -1.055], [0.826, -1.591, 0.537], [0.319, -2.704, -1.629], [-0.73, -1.345, -2.077], [-1.273, -3.31, 0.217], [-2.511, -2.554, -0.801], [-1.414, -1.22, 1.588], [-1.931, -0.317, 0.148]],
 "forces": [[-35.5, -0.8, 43.7], [-1.4, -0.7, 0.9], [0.3, 0.5, -0.2], [-0.2, 0.3, -0.1], [0.2, 0.1, -0.1], [0.0, -0.2, -0.5], [0.1, -0.4, 0.1], [-0.8, 0.1, -0.3], [-0.1, 0.2, 0.0], [36.2, 0.6, -44.0], [0.1, 0.3, -0.5], [0.2, 0.2, 0.1], [-0.1, 0.1, 0.1], [0.3, -0.3, 0.2], [-0.1, 0.1, -0.1], [0.1, -0.1, 0.2], [-0.3, 0.3, 0.2], [0.1, -0.1, 0.0], [0.2, -0.1, -0.1], [0.4, 0.1, 0.3], [0.1, 0.0, 0.0], [0.1, -0.2, 0.1]]}

C=CO[C@@H](Br)/C=C/c1cccs1

{"atoms": ["C", "C", "O", "C", "Br", "C", "C", "C", "C", "C", "C", "S", "H", "H", "H", "H", "H", "H", "H", "H", "H"],
 "positions": [[-2.141, 0.753, -3.839], [-2.409, 0.448, -2.573], [-1.557, 0.49, -1.503], [-0.228, 0.75, -1.744], [0.073, 2.7, -2.083], [0.611, 0.372, -0.583], [0.115, -0.103, 0.565], [0.899, -0.485, 1.722], [0.406, -0.961, 2.913], [1.42, -1.246, 3.863], [2.669, -0.985, 3.379], [2.621, -0.39, 1.774], [-2.936, 0.647, -4.56], [-1.19, 1.126, -4.18], [-3.382, 0.117, -2.245], [0.142, 0.251, -2.768], [1.674, 0.52, -0.723], [-0.956, -0.223, 0.666], [-0.65, -1.093, 3.09], [1.234, -1.626, 4.855], [3.615, -1.109, 3.879]],
 "forces": [[-0.1, 0.1, 0.5], [-0.8, 0.0, -0.3], [3.3, -0.4, -2.4], [16.7, -22.1, -47.6], [-0.3, -1.5, -0.1], [-0.5, -0.5, -1.5], [-0.3, 0.1, -0.9], [0.2, -0.2, 1.0], [-0.2, 0.3, -0.4], [0.0, -0.1, 0.0], [0.3, 0.0, 0.0], [-0.1, 0.1, 0.0], [-0.1, -0.1, -0.2], [0.0, 0.2, -0.1], [0.2, 0.2, 0.0], [-18.7, 23.8, 52.2], [0.5, 0.1, -0.1], [0.1, -0.1, 0.1], [0.0, -0.1, 0.0], [0.0, 0.0, 0.0], [0.0, 0.1, -0.1]]}